Conformers of CS(=O)(=O)COC(=O)CCF (computed, isolated molecules, atoms numbered as in the SMILES, hydrogens last, from a machine-learned potential, ±0.1 kcal/mol):

{"conformer": "1", "shape": "C1-S2-C5-O6 -107°; S2-C5-O6-C7 76°; C5-O6-C7-O8 4°; O6-C7-C9-C10 -151°; C7-C9-C10-F11 69°", "delta_e_kcal_per_mol": 0.00}
{"conformer": "2", "shape": "C1-S2-C5-O6 63°; S2-C5-O6-C7 93°; C5-O6-C7-O8 16°; O6-C7-C9-C10 74°; C7-C9-C10-F11 -77°", "delta_e_kcal_per_mol": 0.41}
{"conformer": "3", "shape": "C1-S2-C5-O6 65°; S2-C5-O6-C7 101°; C5-O6-C7-O8 10°; O6-C7-C9-C10 -152°; C7-C9-C10-F11 71°", "delta_e_kcal_per_mol": 0.44}
{"conformer": "4", "shape": "C1-S2-C5-O6 -109°; S2-C5-O6-C7 74°; C5-O6-C7-O8 7°; O6-C7-C9-C10 84°; C7-C9-C10-F11 -179°", "delta_e_kcal_per_mol": 0.56}
{"conformer": "5", "shape": "C1-S2-C5-O6 -86°; S2-C5-O6-C7 88°; C5-O6-C7-O8 -2°; O6-C7-C9-C10 -45°; C7-C9-C10-F11 -59°", "delta_e_kcal_per_mol": 0.69}